# Calculated vibrations (gas phase, harmonic)

## CN[C@H]1Sc2nnc3c(c21)[C@@H](/C=N/O)CC3, C10H12N4OS

Harmonic vibrations (cm^-1): 39, 44, 80, 96, 106, 151, 162, 197, 219, 234, 274, 303, 330, 363, 374, 393, 407, 436, 473, 510, 535, 562, 607, 646, 651, 714, 733, 779, 800, 880, 916, 938, 968, 976, 980, 1009, 1023, 1045, 1065, 1111, 1138, 1154, 1164, 1182, 1203, 1222, 1267, 1270, 1288, 1298, 1310, 1318, 1349, 1357, 1364, 1396, 1449, 1462, 1486, 1499, 1503, 1508, 1532, 1588, 1686, 1703, 2993, 3043, 3049, 3054, 3092, 3104, 3107, 3123, 3129, 3144, 3540, 3843
Zero-point energy: 5.954 eV
Entropy at 298.15 K (vibrations below 60 cm^-1 counted as 60): 508.6 J/(mol K)
Rotational constants (GHz): 0.538, 0.455, 0.262

## CN[C@H]1Sc2nnc3c(c21)[C@@H](/C=N\O)CC3, C10H12N4OS

Harmonic vibrations (cm^-1): 20, 43, 78, 94, 99, 142, 162, 192, 212, 255, 266, 317, 342, 364, 381, 399, 413, 483, 519, 531, 562, 581, 610, 648, 666, 728, 740, 776, 799, 887, 892, 908, 942, 971, 975, 1000, 1023, 1045, 1063, 1110, 1121, 1154, 1164, 1179, 1202, 1224, 1270, 1275, 1299, 1311, 1315, 1339, 1347, 1357, 1363, 1394, 1411, 1462, 1486, 1499, 1503, 1508, 1533, 1587, 1686, 1711, 2994, 3045, 3051, 3085, 3092, 3105, 3123, 3130, 3143, 3161, 3541, 3848
Zero-point energy: 5.967 eV
Entropy at 298.15 K (vibrations below 60 cm^-1 counted as 60): 507.0 J/(mol K)
Rotational constants (GHz): 0.571, 0.472, 0.274

## CN[C@H]1c2c(OC)ccc(F)c2S[C@H](OC(F)(F)F)[C@H]1Cl, C12H12ClF4NO2S

Harmonic vibrations (cm^-1): 24, 35, 51, 63, 66, 75, 119, 135, 144, 157, 169, 177, 202, 228, 249, 258, 269, 285, 304, 351, 372, 380, 407, 416, 442, 455, 484, 516, 554, 584, 610, 619, 632, 655, 678, 707, 732, 754, 784, 812, 820, 858, 890, 915, 932, 936, 1028, 1052, 1083, 1102, 1123, 1149, 1156, 1177, 1183, 1192, 1198, 1200, 1215, 1228, 1267, 1275, 1283, 1287, 1311, 1326, 1338, 1366, 1381, 1412, 1460, 1462, 1477, 1490, 1505, 1507, 1514, 1521, 1525, 1637, 1648, 3000, 3025, 3028, 3092, 3096, 3112, 3132, 3135, 3160, 3212, 3235, 3501
Zero-point energy: 6.454 eV
Entropy at 298.15 K (vibrations below 60 cm^-1 counted as 60): 612.4 J/(mol K)
Rotational constants (GHz): 0.425, 0.182, 0.142

## CN[C@H]1c2c(OC)ccc(F)c2S[C@H](OC(F)(F)F)[C@@H]1Cl, C12H12ClF4NO2S

Harmonic vibrations (cm^-1): 21, 31, 50, 57, 63, 81, 88, 132, 148, 156, 161, 182, 190, 217, 248, 269, 274, 287, 302, 331, 374, 390, 421, 433, 457, 462, 502, 541, 547, 565, 611, 620, 633, 659, 677, 723, 728, 740, 765, 794, 812, 856, 903, 914, 930, 959, 1016, 1053, 1088, 1102, 1109, 1142, 1152, 1159, 1184, 1191, 1196, 1209, 1218, 1245, 1265, 1271, 1281, 1293, 1310, 1328, 1346, 1356, 1389, 1406, 1459, 1461, 1477, 1491, 1504, 1507, 1511, 1521, 1526, 1634, 1650, 2991, 3011, 3025, 3085, 3096, 3100, 3107, 3131, 3159, 3214, 3235, 3546
Zero-point energy: 6.451 eV
Entropy at 298.15 K (vibrations below 60 cm^-1 counted as 60): 614.7 J/(mol K)
Rotational constants (GHz): 0.412, 0.185, 0.152